## Computed heats of reaction (gas phase, 298.15 K, ±0.7 kcal/mol)

reaction: type | reaction enthalpy (kcal/mol)
- CC(C)c1ccc(C2CC2)nc1 + ClCl (chlorine) = CC(CCl)c1ccc(C2CC2)nc1 + Cl (hydrogen chloride): chlorination of a saturated carbon | -26.6
- CC(C)c1ccc(C2CC2)nc1 + ClCl (chlorine) = CC(C)c1ccc(C2CC2)nc1Cl + Cl (hydrogen chloride): chlorination of the aromatic ring | -28.9
- CC(C)c1ccc(C2CC2)nc1 + ClCl (chlorine) = CC(C)(Cl)c1ccc(C2CC2)nc1 + Cl (hydrogen chloride): chlorination of a saturated carbon | -30.6
- CC(C)c1ccc(C2CC2)nc1 + [H][H] (hydrogen) = CCCc1ccc(C(C)C)cn1: opening of the three-membered ring with hydrogen | -34.2
- CC(C)c1ccc(C2CC2)nc1 + O[N+](=O)[O-] (nitric acid) = CC(C)c1ccc(C2CC2)nc1[N+](=O)[O-] + O (water): nitration of the aromatic ring with nitric acid | -28.3
- CC(C)c1ccc(C2CC2)nc1 + [H][H] (hydrogen) = CC(C)c1ccc(C(C)C)nc1: opening of the three-membered ring with hydrogen | -35.5
- CC(C)c1ccc(C2CC2)nc1 + C (methane) = CC (ethane) + CCc1ccc(C2CC2)nc1: exchange of groups with methane | 4.0
- CC(C)c1ccc(C2CC2)nc1 + O[N+](=O)[O-] (nitric acid) = CC(C)c1cnc(C2CC2)cc1[N+](=O)[O-] + O (water): nitration of the aromatic ring with nitric acid | -26.3
- CC(C)c1ccc(C=O)cn1 + ClCl (chlorine) = CC(C)c1cc(Cl)c(C=O)cn1 + Cl (hydrogen chloride): chlorination of the aromatic ring | -27.2
- CC(C)c1ccc(C=O)cn1 + OO (hydrogen peroxide) = CC(C)c1ccc(C(=O)O)cn1 + O (water): oxidation of the C(=O)-H group with hydrogen peroxide | -87.2
- CC(C)c1ccc(C=O)cn1 + O (water) = CC(C)c1ccc(C(O)O)cn1: hydration of the carbonyl group | -3.5
- CC(C)c1ccc(C=O)cn1 + C#N (hydrogen cyanide) = CC(C)c1ccc(C(O)C#N)cn1: addition of hydrogen cyanide to the carbonyl group | -8.7
- CC(C)c1ccc(C=O)cn1 + CO (methanol) = COC(O)c1ccc(C(C)C)nc1: addition of methanol to the carbonyl group | -8.4
- CC(C)c1ccc(C=O)cn1 + O[N+](=O)[O-] (nitric acid) = CC(C)c1cc([N+](=O)[O-])c(C=O)cn1 + O (water): nitration of the aromatic ring with nitric acid | -22.8
- CC(C)c1ccc(C=O)cn1 + CN (methylamine) = CN=Cc1ccc(C(C)C)nc1 + O (water): imine formation with methylamine | -5.6
- CC(C)c1ccc(C=O)cn1 + O[N+](=O)[O-] (nitric acid) = CC(C)c1ncc(C=O)cc1[N+](=O)[O-] + O (water): nitration of the aromatic ring with nitric acid | -24.2